**Computed reaction enthalpies from bond strengths (gas phase, 298.15 K, bond dissociation enthalpies in kcal/mol, machine-learned potential, ±0.6 kcal/mol)**

CC(C)(C)CCCC(F)(F)F + Cl -> FC(F)(F)CCCCl + CC(C)C
Broken: C-C in CC(C)(C)CCCC(F)(F)F 86.3, Cl-H in Cl 103.0
Formed: C-Cl in FC(F)(F)CCCCl 84.8, C-H in CC(C)C 96.8
ΔH = 189.3 - 181.6 = 7.7 kcal/mol

CC(C)(C)CCc1cccc([N+](=O)[O-])c1 + N -> Nc1cccc([N+](=O)[O-])c1 + CCC(C)(C)C
Broken: C-C in CC(C)(C)CCc1cccc([N+](=O)[O-])c1 103.7, N-H in N 107.2
Formed: C-N in Nc1cccc([N+](=O)[O-])c1 105.5, C-H in CCC(C)(C)C 100.7
ΔH = 210.9 - 206.2 = 4.7 kcal/mol